Conformers (computed, gas phase, atoms numbered as in the SMILES, hydrogens last, from a machine-learned potential, ±0.1 kcal/mol)

CC(C)(B(O)O)c1ncoc1CO[C@@]12CCCC[C@@H]1CC2:

conformer	shape	energy above the lowest (kcal/mol)
1	C1-C2-B4-O5 -92°; C2-B4-O5-H28 -9°; C2-B4-O6-H29 -171°; C1-C2-C7-N8 35°; O10-C11-C12-O13 143°	0.00
2	C1-C2-B4-O5 170°; C2-B4-O5-H28 -6°; C2-B4-O6-H29 3°; C1-C2-C7-N8 175°; O10-C11-C12-O13 115°; hydrogen bond O5-H···N8 2.04 Å	0.85
3	C1-C2-B4-O5 -165°; C2-B4-O5-H28 -7°; C2-B4-O6-H29 0°; C1-C2-C7-N8 20°; O10-C11-C12-O13 129°; hydrogen bond O5-H···O13 1.84 Å	3.60
4	C1-C2-B4-O5 79°; C2-B4-O5-H28 -174°; C2-B4-O6-H29 -10°; C1-C2-C7-N8 36°; O10-C11-C12-O13 148°	3.81
5	C1-C2-B4-O5 -3°; C2-B4-O5-H28 -179°; C2-B4-O6-H29 -179°; C1-C2-C7-N8 -78°; O10-C11-C12-O13 120°	7.48

CC(C)(Br)O[C@@H]1Cc2nc([Si@@](C)(CC#N)CCN)sc2N1:

conformer	shape	energy above the lowest (kcal/mol)
1	C1-C2-O5-C6 -178°; C2-O5-C6-C7 -149°; N9-C10-Si11-C12 -176°; C10-Si11-C13-C14 179°; C10-Si11-C16-C17 -159°	0.00
2	C1-C2-O5-C6 -174°; C2-O5-C6-C7 -142°; N9-C10-Si11-C12 165°; C10-Si11-C13-C14 -177°; C10-Si11-C16-C17 66°	0.34
3	C1-C2-O5-C6 -50°; C2-O5-C6-C7 -158°; N9-C10-Si11-C12 180°; C10-Si11-C13-C14 178°; C10-Si11-C16-C17 65°	1.02
4	C1-C2-O5-C6 -173°; C2-O5-C6-C7 -141°; N9-C10-Si11-C12 -167°; C10-Si11-C13-C14 -73°; C10-Si11-C16-C17 162°	1.32
5	C1-C2-O5-C6 -50°; C2-O5-C6-C7 -157°; N9-C10-Si11-C12 -173°; C10-Si11-C13-C14 -71°; C10-Si11-C16-C17 -178°	2.15

CC(C)(Br)O[C@@H]1Cc2nc([Si@](C)(CC#N)CCN)sc2N1:

conformer	shape	energy above the lowest (kcal/mol)
1	C1-C2-O5-C6 167°; C2-O5-C6-C7 -165°; N9-C10-Si11-C12 171°; C10-Si11-C13-C14 -177°; C10-Si11-C16-C17 68°; hydrogen bond N18-H···N9 2.23 Å	0.00
2	C1-C2-O5-C6 56°; C2-O5-C6-C7 -114°; N9-C10-Si11-C12 -168°; C10-Si11-C13-C14 -178°; C10-Si11-C16-C17 -64°	0.36
3	C1-C2-O5-C6 -180°; C2-O5-C6-C7 -109°; N9-C10-Si11-C12 60°; C10-Si11-C13-C14 175°; C10-Si11-C16-C17 -90°	1.30
4	C1-C2-O5-C6 -179°; C2-O5-C6-C7 -148°; N9-C10-Si11-C12 133°; C10-Si11-C13-C14 177°; C10-Si11-C16-C17 -170°	1.91
5	C1-C2-O5-C6 -52°; C2-O5-C6-C7 -150°; N9-C10-Si11-C12 -83°; C10-Si11-C13-C14 -74°; C10-Si11-C16-C17 175°	2.43

CC(C)(C#C[C@@H]1Cc2nnn(CO)c2CO1)CF:

conformer	shape	energy above the lowest (kcal/mol)
1	N10-N11-C12-O13 -125°; N11-C12-O13-H30 56°; C1-C2-C17-F18 -177°	0.00
2	N10-N11-C12-O13 105°; N11-C12-O13-H30 -67°; C1-C2-C17-F18 60°	1.71
3	N10-N11-C12-O13 -93°; N11-C12-O13-H30 69°; C1-C2-C17-F18 -61°	1.86
4	N10-N11-C12-O13 103°; N11-C12-O13-H30 -68°; C1-C2-C17-F18 -61°	2.13
5	N10-N11-C12-O13 100°; N11-C12-O13-H30 -69°; C1-C2-C17-F18 -61°	3.16

CC(C)(C#Cc1ccccc1)C1CCCC1:

conformer	shape	energy above the lowest (kcal/mol)
1	C1-C2-C12-C13 64°	0.00
2	C1-C2-C12-C13 -55°	0.02
3	C1-C2-C12-C13 178°	2.04
4	C1-C2-C12-C13 59°	2.18

CC(C)(C#Cc1cnon1)CCNc1cccnc1:

conformer	shape	energy above the lowest (kcal/mol)
1	C1-C2-C11-C12 -176°; C2-C11-C12-N13 -160°; C11-C12-N13-C14 88°; C12-N13-C14-C15 166°	0.00
2	C1-C2-C11-C12 167°; C2-C11-C12-N13 47°; C11-C12-N13-C14 82°; C12-N13-C14-C15 -16°	2.20
3	C1-C2-C11-C12 -179°; C2-C11-C12-N13 -165°; C11-C12-N13-C14 65°; C12-N13-C14-C15 24°	2.59
4	C1-C2-C11-C12 -50°; C2-C11-C12-N13 -69°; C11-C12-N13-C14 172°; C12-N13-C14-C15 19°	2.60
5	C1-C2-C11-C12 59°; C2-C11-C12-N13 175°; C11-C12-N13-C14 -176°; C12-N13-C14-C15 -16°	3.30